## Tautomeric equilibria, calculated (isolated molecules, 298.15 K, ±0.02 eV)

tautomer A	tautomer B	ΔH (A to B) (eV)	ΔG (A to B) (eV)
CC(C)(C)CC=CC(=O)CF	CC(C)(C)C=CCC(O)=CF	0.473	0.500
CC(C)(C)CC=CC(=O)CF	CC(C)(C)CC=CC(O)=CF	0.327	0.356
CC(C)(C)CC=CC(=O)CF	CC(C)(C)C=CC=C(O)CF	0.324	0.337
CC(C)(C)CC=CC(=O)CF	CC(C)(C)C=CCC(=O)CF	0.079	0.077